Calculated positions (Å) and forces (meV/Å, ±9), a distorted molecule. Atoms in the order of the SMILES, hydrogens last

C=C[C@H](CCl)N/C=C/c1ccc(OC)cc1

Energy above the relaxed shape: 683 meV

atom x y z Fx Fy Fz
C1 -3.046 -1.915 2.682 -16 22 -39
C2 -3.432 -0.955 1.844 164 -55 0
C3 -3.046 0.487 1.997 -128 -737 -155
C4 -4.300 1.279 2.322 -1316 -5432 -703
Cl5 -3.979 2.807 2.536 1533 7405 1053
N6 -2.476 0.993 0.757 -43 6 26
C7 -1.293 0.406 0.313 15 -3 -6
C8 -0.288 1.063 -0.285 20 -12 -4
C9 0.899 0.429 -0.862 -44 -16 11
C10 0.949 -0.933 -1.199 36 17 -6
C11 2.094 -1.503 -1.719 -15 -20 -1
C12 3.234 -0.726 -1.937 -12 40 14
O13 4.307 -1.379 -2.463 -6 -10 1
C14 5.459 -0.603 -2.718 36 -33 -22
C15 3.206 0.629 -1.629 -21 -15 -2
C16 2.042 1.188 -1.099 41 -6 -18
H17 -2.394 -1.697 3.518 2 -8 -6
H18 -3.367 -2.937 2.553 -13 -18 13
H19 -4.071 -1.183 0.997 3 6 11
H20 -2.350 0.582 2.840 -7 39 30
H21 -4.748 0.919 3.243 -107 -610 -138
H22 -5.015 1.218 1.506 -116 -624 -66
H23 -2.433 2.003 0.755 29 5 -22
H24 -1.255 -0.668 0.447 -4 5 0
H25 -0.337 2.145 -0.351 -5 8 2
H26 0.070 -1.551 -1.071 -12 -9 2
H27 2.126 -2.551 -1.984 1 5 5
H28 5.248 0.196 -3.430 -8 19 -13
H29 6.190 -1.283 -3.144 -11 9 12
H30 5.858 -0.171 -1.799 1 9 18
H31 4.067 1.258 -1.792 5 8 -2
H32 2.034 2.243 -0.860 -2 7 4